## Conformers of O=C(Cc1cccc(Cl)c1)[C@@H]1NC[C@@H]2CCO[C@H]21 (calculated, gas phase, atoms numbered as in the SMILES, hydrogens last, from a machine-learned potential, ±0.4 kJ/mol)

conformer: shape | ΔE (kJ/mol)
- 1: O1-C2-C3-C4 72°; C2-C3-C4-C5 -73°; O1-C2-C11-N12 -2°; hydrogen bond N12-H···O1 2.22 Å | 0.0
- 2: O1-C2-C3-C4 75°; C2-C3-C4-C5 -69°; O1-C2-C11-N12 -2°; hydrogen bond N12-H···O1 2.22 Å | 0.1
- 3: O1-C2-C3-C4 -117°; C2-C3-C4-C5 80°; O1-C2-C11-N12 4°; hydrogen bond N12-H···O1 2.21 Å | 0.9
- 4: O1-C2-C3-C4 -110°; C2-C3-C4-C5 -108°; O1-C2-C11-N12 7°; hydrogen bond N12-H···O1 2.21 Å | 2.3
- 5: O1-C2-C3-C4 77°; C2-C3-C4-C5 117°; O1-C2-C11-N12 0°; hydrogen bond N12-H···O1 2.21 Å | 2.5